Geometry of CC(=O)c1cc(O[C@@H](C)P(C)C)ccc1O[C@H]1CCCCN1, C17H26NO3P, calculated (isolated molecules, Å, at the energy minimum)

Rotational constants (GHz): 0.478, 0.107, 0.095

48
CC(=O)c1cc(O[C@@H](C)P(C)C)ccc1O[C@H]1CCCCN1 C17H26NO3P
H -1.2451 -0.2669 -1.3787
H 5.4810 1.5121 -0.0079
C 0.1810 0.7572 1.5317
H -1.4565 -0.4556 3.4644
C -4.3718 -2.1865 -0.5312
O 3.1460 0.6898 -0.5646
C -0.0231 1.0826 2.9870
C 3.5580 0.4104 -1.9028
P 5.3635 -0.0206 -1.9256
H 2.1988 1.8436 -2.7901
H 6.0367 2.2844 -1.5108
C -0.8316 0.3493 0.6424
C -5.6429 -1.6247 0.0955
H -6.5179 -1.9023 -0.4930
H 6.3845 -1.6268 -0.4360
O 0.8251 1.7304 3.5689
C -5.5484 -0.1113 0.1928
H 4.8347 -2.2141 -1.0315
H -3.1609 -2.0696 1.2574
C 5.3562 -1.3371 -0.6486
H -2.1038 1.1636 3.4626
C -1.2289 0.5742 3.7305
O -2.1044 0.3158 1.1300
H -1.0304 0.6692 4.7938
H -4.3080 -1.8573 -1.5728
C -3.1442 -1.6965 0.2317
H -6.4219 0.3000 0.6956
C 1.4854 0.8692 1.0649
C 3.2565 1.5850 -2.8188
C -0.4939 0.0502 -0.6731
H 3.0475 -0.4918 -2.2568
H 7.0784 1.1314 -0.6882
N -4.3642 0.2566 0.9677
H -4.3937 -3.2760 -0.5458
C 6.0414 1.3637 -0.9294
H 2.2518 1.1951 1.7537
H -5.7698 -2.0338 1.0996
C 1.8233 0.5669 -0.2496
H 1.0351 -0.0870 -2.1513
H -3.0600 0.2573 -0.6936
C 0.8228 0.1543 -1.1210
H -2.2245 -2.0429 -0.2395
H 3.8237 2.4610 -2.5069
H 4.8760 -1.0043 0.2705
C -3.1522 -0.1808 0.3136
H -5.5204 0.3096 -0.8247
H 3.5301 1.3414 -3.8445
H -4.3190 1.2614 1.0822